Calculated proton affinities of O=c1ccoc(OC(F)(F)F)c1 (gas phase, 298.15 K, machine-learned potential, ±0.5 kcal/mol):

ion formed                 atom  proton affinity (kcal/mol)
O=c1ccoc([OH+]C(F)(F)F)c1  O     149.5